# Reaction enthalpies from bond strengths (computed, isolated molecules, 298.15 K, bond dissociation enthalpies in kJ/mol, ±2 kJ/mol)

CCS(=O)(=O)NCCl + hydrogen bromide (Br) -> CCS(=O)(=O)NC(Cl)Br + hydrogen ([H][H])
Broken: C-H in CCS(=O)(=O)NCCl 404.5, Br-H in hydrogen bromide (Br) 364.7
Formed: C-Br in CCS(=O)(=O)NC(Cl)Br 257.2, H-H in hydrogen ([H][H]) 435.4
ΔH = 769.2 - 692.6 = 76.6 kJ/mol

CCS(=O)(=O)NCF + hydrogen chloride (Cl) -> O=S(=O)(CCCl)NCF + hydrogen ([H][H])
Broken: C-H in CCS(=O)(=O)NCF 424.0, Cl-H in hydrogen chloride (Cl) 431.1
Formed: C-Cl in O=S(=O)(CCCl)NCF 341.9, H-H in hydrogen ([H][H]) 435.4
ΔH = 855.1 - 777.3 = 77.8 kJ/mol

CCS(=O)(=O)NCO + chloromethane (CCl) -> methanol (CO) + CCS(=O)(=O)NCCl
Broken: O-C in CCS(=O)(=O)NCO 401.3, C-Cl in chloromethane (CCl) 349.7
Formed: O-C in methanol (CO) 384.1, C-Cl in CCS(=O)(=O)NCCl 339.6
ΔH = 751.0 - 723.7 = 27.3 kJ/mol

CCS(=O)(=O)NCSC + chloromethane (CCl) -> methane (C) + CSCNS(=O)(=O)C(C)Cl
Broken: H-C in CCS(=O)(=O)NCSC 418.5, C-Cl in chloromethane (CCl) 349.7
Formed: H-C in methane (C) 438.0, C-Cl in CSCNS(=O)(=O)C(C)Cl 336.8
ΔH = 768.2 - 774.8 = -6.6 kJ/mol

CN(C)CNS(C)(=O)=O + bromine (BrBr) -> CN(C)CNS(=O)(=O)CBr + hydrogen bromide (Br)
Broken: C-H in CN(C)CNS(C)(=O)=O 435.9, Br-Br in bromine (BrBr) 192.5
Formed: C-Br in CN(C)CNS(=O)(=O)CBr 289.1, H-Br in hydrogen bromide (Br) 364.7
ΔH = 628.4 - 653.8 = -25.4 kJ/mol

CNS(=O)(=O)CBr + chloromethane (CCl) -> methane (C) + CNS(=O)(=O)C(Cl)Br
Broken: H-C in CNS(=O)(=O)CBr 413.2, C-Cl in chloromethane (CCl) 349.7
Formed: H-C in methane (C) 438.0, C-Cl in CNS(=O)(=O)C(Cl)Br 317.2
ΔH = 762.9 - 755.2 = 7.7 kJ/mol